# Conformers, computed (gas phase, atoms numbered as in the SMILES, hydrogens last, ±0.1 kcal/mol)

## CS(=O)(=O)COC(=O)[C@@H](O)CO

conformer,shape,ΔE (kcal/mol)
1,C1-S2-C5-O6 110°; S2-C5-O6-C7 -73°; C5-O6-C7-O8 -8°; O6-C7-C9-O10 168°; C7-C9-O10-H19 68°; hydrogen bond O12-H···O4 2.00 Å,0.00
2,C1-S2-C5-O6 -50°; S2-C5-O6-C7 -90°; C5-O6-C7-O8 -7°; O6-C7-C9-O10 -164°; C7-C9-O10-H19 -19°; hydrogen bond O10-H···O8 2.10 Å,2.24
3,C1-S2-C5-O6 -67°; S2-C5-O6-C7 98°; C5-O6-C7-O8 5°; O6-C7-C9-O10 0°; C7-C9-O10-H19 -9°,2.35
4,C1-S2-C5-O6 109°; S2-C5-O6-C7 -74°; C5-O6-C7-O8 -6°; O6-C7-C9-O10 169°; C7-C9-O10-H19 16°; hydrogen bond O10-H···O8 2.13 Å,2.78
5,C1-S2-C5-O6 -69°; S2-C5-O6-C7 98°; C5-O6-C7-O8 -2°; O6-C7-C9-O10 173°; C7-C9-O10-H19 12°; hydrogen bond O10-H···O8 2.10 Å,3.48

## CS(=O)(=O)COC(=O)[C@@H](O)Cc1ccccc1

conformer,shape,ΔE (kcal/mol)
1,C1-S2-C5-O6 -62°; S2-C5-O6-C7 -102°; C5-O6-C7-O8 -6°; O6-C7-C9-O10 155°; C7-C9-O10-H24 25°; hydrogen bond O10-H···O8 2.14 Å,0.00
2,C1-S2-C5-O6 52°; S2-C5-O6-C7 106°; C5-O6-C7-O8 -4°; O6-C7-C9-O10 -20°; C7-C9-O10-H24 65°,0.76
3,C1-S2-C5-O6 59°; S2-C5-O6-C7 172°; C5-O6-C7-O8 -3°; O6-C7-C9-O10 149°; C7-C9-O10-H24 32°; hydrogen bond O10-H···O8 2.24 Å,0.95
4,C1-S2-C5-O6 -77°; S2-C5-O6-C7 93°; C5-O6-C7-O8 -4°; O6-C7-C9-O10 -57°; C7-C9-O10-H24 64°,1.05
5,C1-S2-C5-O6 -65°; S2-C5-O6-C7 100°; C5-O6-C7-O8 -7°; O6-C7-C9-O10 144°; C7-C9-O10-H24 41°,1.57